Geometry, computed (gas phase, Å, at the energy minimum)

36
C10H22N2O2
H -1.4359 -3.1593 -1.6120
N -0.5411 2.5940 1.9854
H -0.0371 1.3970 -0.7104
C -0.6938 -0.8639 -0.2972
H 0.4630 1.5704 3.4714
O 1.1482 0.5522 0.4410
H 1.9412 -2.0077 -0.4679
H 1.4940 -0.0143 -1.9266
C -0.5188 0.1641 2.0922
C 0.7268 -0.5999 -2.4300
H 2.0439 2.1627 1.3392
C 0.2007 -0.4440 0.8695
H -0.8514 2.4547 1.0279
H 0.0092 0.0866 -2.8777
H 0.6854 -3.2267 -0.1900
N 0.2148 3.8040 2.1001
H -1.5609 0.4056 1.8934
C -1.6156 0.2734 -0.7551
H -0.4934 -0.5311 2.9282
H 1.5078 -3.1374 -1.7465
C 1.5476 1.2393 1.6249
C 0.0497 -1.5765 -1.4657
H -0.4271 4.5299 2.3847
H -0.4768 -2.9224 -3.0746
H -2.4057 0.4226 -0.0156
H -2.1083 -0.0073 -1.6868
C -0.9709 -2.4063 -2.2509
H 0.7726 -1.3118 1.2067
H -1.3565 -1.6254 0.1336
H 2.2476 0.6166 2.1935
C 1.1084 -2.5399 -0.9263
C 0.2558 1.4504 2.4096
O -0.9622 1.5228 -0.9573
H 0.5965 4.0791 1.2020
H 1.2025 -1.1626 -3.2351
H -1.7604 -1.7890 -2.6781
SMILES: CC(C)(C)[C@H](CO)[C@@H]1C[C@H](NN)CO1

36
C10H22N2O2
O -1.4565 0.5207 -0.4291
H 0.7311 1.5633 -1.8147
H 2.2985 0.7497 2.9034
H -1.5460 1.8360 1.0188
H 0.6798 1.1995 3.4688
H 0.4004 2.6314 0.0420
H 2.5726 -1.2836 1.4155
H -1.0211 -2.5221 -3.8128
H -1.2070 -1.3315 1.4780
C 1.3012 0.3696 3.1359
C 0.3631 0.5390 -1.8708
C 1.5377 -1.5681 1.6152
C -0.9156 0.4718 -2.7339
C -0.7262 -0.8029 2.3010
C -0.0958 0.0682 -0.4931
C -2.0197 0.2180 -1.6970
H -0.3888 -0.2428 -4.5613
H -1.0810 1.4224 -3.2398
H 1.5343 -2.2526 2.4644
H 1.3985 -0.3342 3.9639
N -0.5300 -1.8104 -3.2916
H -1.3558 0.0373 2.5824
H 1.0906 2.4975 1.6493
H 0.4630 -1.9476 -3.4407
H 1.1644 -0.0862 -2.2647
O -0.9053 2.2579 1.6017
H 1.1636 -2.1169 0.7504
C 0.7046 0.6042 0.6935
C 0.3499 2.0661 0.9793
H -0.1055 -1.0259 -0.4897
H -2.3064 -0.8351 -1.7413
H -0.6658 -1.4884 3.1484
H -2.8968 0.8440 -1.8352
C 0.6832 -0.3363 1.9291
N -0.9630 -0.5402 -3.7824
H 1.7497 0.6284 0.3570
SMILES: CC(C)(C)[C@H](CO)[C@@H]1C[C@@H](NN)CO1

42
C16H18N4O4
H 4.0290 2.8769 1.1042
H 3.8072 0.3887 0.7963
H 2.3067 2.1931 -2.0716
N -1.7049 -2.8135 1.4337
H -5.4068 -2.7505 -3.2767
H 2.8334 3.9852 0.4091
C -0.7192 0.6399 0.5571
C 1.6172 2.1078 -1.2314
C 0.5093 0.6380 1.2328
H 0.7508 2.7187 1.1237
H 3.9893 3.1587 -0.6356
H -5.0496 -0.9238 -1.5770
C -3.4214 -3.5306 -3.0016
C 3.2059 0.5855 -0.0868
O -3.5656 0.4280 -0.0093
H 1.2166 1.9915 3.3892
C -4.4668 -2.6502 -2.7537
H 3.8711 0.6797 -0.9465
H -1.3963 -4.0424 -2.4712
C -0.9370 -1.5658 1.2780
H 1.0298 3.0271 -1.1843
C 1.4043 1.8488 1.2601
C -2.2280 -3.3716 -2.3042
N 0.1989 -1.5463 1.9276
C -3.0514 -1.5720 -1.1753
H 0.9431 1.2779 -1.4487
H -1.0685 1.5257 0.0452
N -2.0353 -2.4092 -1.4031
O 3.0426 1.1091 2.9771
O -2.9228 -2.6707 1.4853
C 3.3697 3.0466 0.2547
C 2.4033 1.8790 0.0615
H 2.5584 -0.2735 -0.2648
C 2.0267 2.0296 2.6520
H 2.4742 3.0191 2.7143
C -2.7995 -0.4936 -0.1762
C -4.2813 -1.6424 -1.8189
N 0.9362 -0.4377 1.8989
H -3.5232 -4.3320 -3.7181
H 2.6402 0.2352 2.8974
O -1.1017 -3.8611 1.4991
C -1.4845 -0.5026 0.5577
SMILES: CC(C)(C)[C@H](CO)c1cc(C(=O)c2ccccn2)c([N+](=O)[O-])nn1

31
C12H17ClO
C 1.7254 1.4353 1.8488
H -1.7367 1.2417 1.1824
C -0.5884 -1.3792 -3.0103
H 1.0471 2.0308 2.4582
H 1.6238 -1.4361 -0.0509
H -0.5286 0.0239 2.6629
C -0.0432 -0.4072 -2.1777
H -2.9967 -2.5170 -0.9288
H 2.7460 -0.9881 1.2347
H -2.0293 -0.7886 0.5038
O -1.7860 2.3820 -0.4633
Cl 1.2663 0.5336 -2.8366
H -2.0746 -2.9067 -3.2048
H 2.6646 -0.0241 -0.2438
H -1.1841 2.8343 -1.0582
H -0.1902 -1.4340 1.7175
C -2.1608 -1.9335 -1.2872
C -1.6039 -0.9566 -0.4749
H 2.2163 2.0974 1.1332
C 0.0749 0.8745 0.0296
C 2.0721 -0.5925 0.4737
H -0.5769 2.5631 1.2057
H 2.4917 1.0316 2.5115
H 0.7212 1.5075 -0.5849
H -0.1800 -1.5153 -4.0006
C -1.6486 -2.1512 -2.5607
C 0.2562 -0.5477 2.1660
H 0.9538 -0.8834 2.9346
C -0.5198 -0.1734 -0.8856
C 1.0089 0.2880 1.1311
C -1.0205 1.7910 0.5747
SMILES: CC(C)(C)[C@H](CO)c1ccccc1Cl